# Bond dissociation enthalpy by substituent, calculated (isolated molecules, 298.15 K, from a machine-learned potential, ±2 kJ/mol)

substituent: molecule, product, bond dissociation enthalpy (kJ/mol)
cyclobutyl: C=CCCCC(Cl)C1CCC1, [CH2]CCC=C + Cl[CH]C1CCC1, 368
carbamoyl: C=CCCCC(Cl)C(N)=O, [CH2]CCC=C + NC(=O)[CH]Cl, 352
H: C=CCCCCCl, [CH2]CCC=C + [CH2]Cl, 372
4-cyanophenyl: C=CCCCC(Cl)c1ccc(C#N)cc1, [CH2]CCC=C + N#Cc1ccc([CH]Cl)cc1, 323
methoxycarbonyl: C=CCCCC(Cl)C(=O)OC, [CH2]CCC=C + COC(=O)[CH]Cl, 346
aminomethyl: C=CCCCC(Cl)CN, [CH2]CCC=C + NC[CH]Cl, 372
fluoro: C=CCCCC(F)Cl, [CH2]CCC=C + F[CH]Cl, 387
dihydroxyboryl: C=CCCCC(Cl)B(O)O, [CH2]CCC=C + OB(O)[CH]Cl, 342

cyclobutyl: N#CC(O)(CS)C1CCC1, N#CC(O)([CH]S)C1CCC1 + [H], 407
2-hydroxyethyl: N#CC(O)(CS)CCO, N#CC(O)([CH]S)CCO + [H], 397
H: N#CC(O)CS, N#CC(O)[CH]S + [H], 402
methylthio: CSC(O)(C#N)CS, CSC(O)(C#N)[CH]S + [H], 400
propynyl: CC#CC(O)(C#N)CS, CC#CC(O)(C#N)[CH]S + [H], 406
trifluoromethyl: N#CC(O)(CS)C(F)(F)F, N#CC(O)([CH]S)C(F)(F)F + [H], 396
4-methylphenyl: Cc1ccc(C(O)(C#N)CS)cc1, Cc1ccc(C(O)(C#N)[CH]S)cc1 + [H], 406

tert-butyl: CC(C)CCCC(C)(C)C, [CH2]C(C)C + [CH2]CC(C)(C)C, 368
H: CCCC(C)C, [CH2]C + [CH2]C(C)C, 369
formyl: CC(C)CCCC=O, [CH2]C(C)C + [CH2]CC=O, 371
methylthio: CSCCCC(C)C, [CH2]CSC + [CH2]C(C)C, 367
fluoro: CC(C)CCCF, [CH2]C(C)C + [CH2]CF, 376
acetoxy: CC(=O)OCCCC(C)C, [CH2]COC(C)=O + [CH2]C(C)C, 377
2-oxopropyl: CC(=O)CCCCC(C)C, [CH2]CCC(C)=O + [CH2]C(C)C, 372
hydroxy: CC(C)CCCO, [CH2]C(C)C + [CH2]CO, 372
ethyl: CCCCCC(C)C, [CH2]CCC + [CH2]C(C)C, 370
allyl: C=CCCCCC(C)C, [CH2]CCC=C + [CH2]C(C)C, 371
phenyl: CC(C)CCCc1ccccc1, [CH2]C(C)C + [CH2]Cc1ccccc1, 374
chloro: CC(C)CCCCl, [CH2]C(C)C + [CH2]CCl, 371